**Conformers of CO/C=C\c1cccc(OC(F)(F)F)c1 (calculated, gas phase, atoms numbered as in the SMILES, hydrogens last, ±0.004 eV)**

conformer: shape | relative energy (eV)
- 1: C1-O2-C3-C4 176°; C3-C4-C5-C6 -178°; C8-C9-O10-C11 175°; C9-O10-C11-F12 -58° | 0.000
- 2: C1-O2-C3-C4 174°; C3-C4-C5-C6 -179°; C8-C9-O10-C11 3°; C9-O10-C11-F12 59° | 0.009
- 3: C1-O2-C3-C4 -174°; C3-C4-C5-C6 -1°; C8-C9-O10-C11 4°; C9-O10-C11-F12 179° | 0.021
- 4: C1-O2-C3-C4 -180°; C3-C4-C5-C6 -2°; C8-C9-O10-C11 -172°; C9-O10-C11-F12 176° | 0.021
- 5: C1-O2-C3-C4 -26°; C3-C4-C5-C6 136°; C8-C9-O10-C11 -95°; C9-O10-C11-F12 -61° | 0.166